Reaction thermochemistry (computed, isolated molecules, 298.15 K, machine-learned potential, ±3 kJ/mol)

{"reaction": "CC(C)CCOC=O + ClCl (chlorine) = CC(C)(Cl)CCOC=O + Cl (hydrogen chloride)", "type": "chlorination of a saturated carbon", "delta_h_kj_per_mol": -137.3}